**Reaction thermochemistry (computed, gas phase, 298.15 K, ±2 kJ/mol)**

| reaction | heat of reaction (kJ/mol) | Gibbs energy of reaction (kJ/mol) |
| --- | --- | --- |
| COC1CC1N(C)C + chlorine (ClCl) ⇌ CN(C)C1CC1OCCl + hydrogen chloride (Cl) | -136 | -133 |
| COC1CC1N(C)C + hydrogen ([H][H]) ⇌ COC(C)CN(C)C | -149 | -117 |
| COC1CC1N(C)C + hydrogen ([H][H]) ⇌ COCC(C)N(C)C | -140 | -108 |
| COC1CC1N(C)C + chlorine (ClCl) ⇌ COC1C(Cl)C1N(C)C + hydrogen chloride (Cl) | -112 | -110 |
| COC1CC1OC(C)=O + chlorine (ClCl) ⇌ COC1CC1(Cl)OC(C)=O + hydrogen chloride (Cl) | -114 | -110 |
| COC1CC1OC(C)=O + water (O) ⇌ acetic acid (CC(=O)O) + COC1CC1O | 14 | 9 |
| COC1CC1OC(C)=O + chlorine (ClCl) ⇌ COC1C(Cl)C1OC(C)=O + hydrogen chloride (Cl) | -107 | -104 |
| COC1CC1OC(C)=O + methane (C) ⇌ ethane (CC) + COC1CC1OC=O | 42 | 41 |
| COC1CC1OC(C)=O + hydrogen ([H][H]) ⇌ COCCCOC(C)=O | -158 | -124 |
| COC1CC1OC(C)=O + hydrogen ([H][H]) ⇌ COCC(C)OC(C)=O | -167 | -134 |
| methoxymethylcyclopropane (COCC1CC1) + hydrogen ([H][H]) ⇌ CCCCOC | -153 | -121 |
| methoxymethylcyclopropane (COCC1CC1) + hydrogen ([H][H]) ⇌ COCC(C)C | -160 | -127 |
| methoxymethylcyclopropane (COCC1CC1) + methane (C) ⇌ methylcyclopropane (CC1CC1) + dimethyl ether (COC) | 23 | 17 |
| methoxymethylcyclopropane (COCC1CC1) + chlorine (ClCl) ⇌ COC(Cl)C1CC1 + hydrogen chloride (Cl) | -146 | -143 |
| methoxymethylcyclopropane (COCC1CC1) + chlorine (ClCl) ⇌ COCC1CC1Cl + hydrogen chloride (Cl) | -119 | -117 |